**Interaction energies, calculated (gas phase, molecules kept rigid in the shapes that they have in contact, zero with the same shapes far apart, machine-learned potential, ±0.4 kJ/mol)**

**CC[C@@H](C)C#N and CC(N)=O (acetamide), N···H**

| distance (Å) | interaction energy (kJ/mol) |
| --- | --- |
| 1.70 | -19.2 |
| 1.90 | -34.4 |
| 2.10 | -37.9 |
| 2.30 | -35.9 |
| 2.50 | -31.9 |
| 2.80 | -25.3 |
| 3.10 | -19.6 |
| 3.60 | -12.8 |
| 4.10 | -8.5 |
| 5.10 | -4.3 |
| 6.10 | -2.4 |
| 8.10 | -1.1 |

**C[C@@H](F)C(N)=O and Nc1ccccc1 (aniline), O···H**

| distance (Å) | interaction energy (kJ/mol) |
| --- | --- |
| 1.65 | -18.0 |
| 1.85 | -33.0 |
| 2.05 | -36.4 |
| 2.25 | -34.5 |
| 2.45 | -30.6 |
| 2.75 | -24.1 |
| 3.05 | -18.4 |
| 3.55 | -11.6 |
| 4.05 | -7.4 |
| 5.05 | -3.3 |
| 6.05 | -1.7 |
| 8.05 | -0.6 |

**CC=C=CC and Br (hydrogen bromide), C···Br**

| distance (Å) | interaction energy (kJ/mol) |
| --- | --- |
| 3.28 | -7.6 |
| 3.48 | -15.6 |
| 3.68 | -17.4 |
| 3.88 | -16.3 |
| 4.08 | -14.2 |
| 4.38 | -10.7 |
| 4.68 | -7.7 |
| 5.18 | -4.5 |
| 5.68 | -2.6 |
| 6.68 | -1.0 |
| 7.68 | -0.5 |
| 9.68 | -0.1 |

**C[C@@H]([SiH3])Br and CN (methylamine), Br···N**

| distance (Å) | interaction energy (kJ/mol) |
| --- | --- |
| 3.26 | -11.3 |
| 3.46 | -17.6 |
| 3.66 | -19.1 |
| 3.86 | -18.2 |
| 4.06 | -16.2 |
| 4.36 | -12.7 |
| 4.66 | -9.6 |
| 5.16 | -5.9 |
| 5.66 | -3.7 |
| 6.66 | -1.6 |
| 7.66 | -0.9 |
| 9.66 | -0.3 |

**C[C@@H](C=O)C[SiH3] and CSC (dimethyl sulfide), C···S**

| distance (Å) | interaction energy (kJ/mol) |
| --- | --- |
| 2.94 | -15.9 |
| 3.14 | -24.3 |
| 3.34 | -26.3 |
| 3.54 | -25.2 |
| 3.74 | -22.7 |
| 4.04 | -18.3 |
| 4.34 | -14.2 |
| 4.84 | -9.2 |
| 5.34 | -5.9 |
| 6.34 | -2.6 |
| 7.34 | -1.4 |
| 9.34 | -0.5 |

**CC(=O)[O-] (acetate) and Cc1ccccc1 (toluene), O···H**

| distance (Å) | interaction energy (kJ/mol) |
| --- | --- |
| 1.79 | -29.0 |
| 1.99 | -45.5 |
| 2.19 | -49.3 |
| 2.39 | -47.2 |
| 2.59 | -42.8 |
| 2.89 | -35.4 |
| 3.19 | -28.6 |
| 3.69 | -20.0 |
| 4.19 | -14.2 |
| 5.19 | -7.6 |
| 6.19 | -4.4 |
| 8.19 | -2.0 |